# Calculated bonds broken and formed (gas phase, 298.15 K, bond dissociation enthalpies in kJ/mol, ±2 kJ/mol)

CC#CC(NC)C(=O)O + ammonia (N) -> CNN + CC#CCC(=O)O; broken N-C in CC#CC(NC)C(=O)O 278, N-H in ammonia (N) 449; formed N-N in CNN 269, C-H in CC#CCC(=O)O 353; ΔH 727 - 622 = 105 kJ/mol

CC#CNC(C(=O)O)[N+](=O)[O-] + chlorine (ClCl) -> hydrogen chloride (Cl) + CC#CNC(Cl)(C(=O)O)[N+](=O)[O-]; broken H-C in CC#CNC(C(=O)O)[N+](=O)[O-] 360, Cl-Cl in chlorine (ClCl) 242; formed H-Cl in hydrogen chloride (Cl) 431, C-Cl in CC#CNC(Cl)(C(=O)O)[N+](=O)[O-] 258; ΔH 602 - 689 = -87 kJ/mol